Geometry, computed (isolated molecules, Å, at the energy minimum)

**CC(=O)N1C[C@H](C(C)(C)C)CC[C@@H]1C, C12H23NO**

37
CC(=O)N1C[C@H](C(C)(C)C)CC[C@@H]1C
C 2.970 -0.148 -1.984
C 2.966 -0.347 -0.483
O 3.998 -0.640 0.104
N 1.777 -0.208 0.173
C 0.581 0.355 -0.433
C -0.668 -0.444 -0.054
C -1.948 0.067 -0.758
C -2.320 1.491 -0.339
C -3.116 -0.862 -0.422
C -1.750 0.035 -2.276
C -0.759 -0.502 1.471
C 0.518 -1.097 2.056
C 1.773 -0.343 1.630
C 1.923 1.014 2.310
H 3.960 -0.410 -2.339
H 2.763 0.891 -2.242
H 2.229 -0.774 -2.479
H 0.711 0.366 -1.508
H 0.460 1.394 -0.108
H -0.504 -1.469 -0.413
H -3.221 1.805 -0.867
H -1.533 2.205 -0.581
H -2.525 1.555 0.729
H -3.999 -0.571 -0.993
H -2.878 -1.897 -0.676
H -3.379 -0.822 0.634
H -1.033 0.783 -2.614
H -2.695 0.242 -2.781
H -1.403 -0.946 -2.604
H -0.918 0.504 1.868
H -1.611 -1.105 1.785
H 0.609 -2.133 1.721
H 0.467 -1.112 3.146
H 2.650 -0.939 1.870
H 1.086 1.678 2.093
H 2.840 1.495 1.975
H 1.977 0.888 3.391

Rotational constants (GHz): 1.060, 0.462, 0.375

**CC(=O)N1C[C@H](C(F)(F)F)CN[C@@H]1S(C)(=O)=O, C8H13F3N2O3S**

30
CC(=O)N1C[C@H](C(F)(F)F)CN[C@@H]1S(C)(=O)=O
C -3.207 0.255 -0.592
C -2.331 -0.587 0.303
O -2.800 -1.405 1.067
N -0.960 -0.412 0.205
C -0.092 -1.191 1.085
C 1.062 -1.759 0.265
C 2.008 -2.545 1.137
F 3.000 -3.081 0.410
F 2.577 -1.785 2.079
F 1.387 -3.552 1.760
C 1.793 -0.625 -0.452
N 0.879 0.165 -1.282
C -0.338 0.577 -0.632
S -0.020 2.090 0.348
C 0.651 3.213 -0.837
O 0.988 1.809 1.331
O -1.304 2.579 0.762
H -4.234 -0.022 -0.385
H -2.996 0.062 -1.645
H -3.064 1.315 -0.390
H -0.705 -1.976 1.515
H 0.294 -0.561 1.887
H 0.666 -2.465 -0.469
H 2.252 0.033 0.283
H 2.575 -1.011 -1.102
H 0.640 -0.353 -2.117
H -1.041 0.907 -1.392
H -0.062 3.348 -1.646
H 1.597 2.827 -1.199
H 0.785 4.148 -0.297

Rotational constants (GHz): 0.635, 0.314, 0.250

**CC(=O)N1C[C@H](CO)C[C@@H]1O, C7H13NO3**

24
CC(=O)N1C[C@H](CO)C[C@@H]1O
C -1.064 0.722 -2.799
C -0.461 1.366 -1.578
O -0.072 2.524 -1.565
N -0.374 0.591 -0.460
C 0.117 1.171 0.784
C 0.200 -0.020 1.743
C 1.606 -0.601 1.829
O 2.156 -0.969 0.564
C -0.846 -0.991 1.178
C -0.824 -0.789 -0.339
O -0.013 -1.705 -1.028
H -2.136 0.586 -2.652
H -0.906 1.383 -3.644
H -0.625 -0.255 -2.987
H -0.574 1.937 1.140
H 1.076 1.666 0.624
H -0.069 0.286 2.754
H 2.268 0.115 2.321
H 1.595 -1.515 2.420
H 2.391 -0.166 0.092
H -0.658 -2.032 1.431
H -1.831 -0.719 1.555
H -1.813 -0.906 -0.778
H 0.857 -1.679 -0.604

Rotational constants (GHz): 1.744, 0.869, 0.768

**CC(=O)N1C[C@H](N)C[C@H]2[C@H](Cc3ccccn3)C[C@@]21S, C15H21N3OS**

41
CC(=O)N1C[C@H](N)C[C@H]2[C@H](Cc3ccccn3)C[C@@]21S
C -3.563 0.113 -3.357
C -2.503 -0.751 -2.720
O -2.227 -1.861 -3.155
N -1.846 -0.248 -1.640
C -2.225 0.967 -0.906
C -2.127 0.815 0.628
N -2.613 2.071 1.191
C -0.712 0.378 1.117
C 0.005 -0.179 -0.089
C 1.154 -1.193 -0.288
C 2.571 -0.651 -0.368
C 2.984 -0.032 0.936
C 3.655 -0.771 1.911
C 3.972 -0.169 3.119
C 3.608 1.157 3.318
C 2.942 1.814 2.293
N 2.629 1.246 1.125
C 0.430 -1.593 -1.611
C -0.870 -1.062 -0.970
S -1.662 -2.403 0.013
H -3.820 -0.331 -4.312
H -4.453 0.140 -2.728
H -3.222 1.137 -3.502
H -3.255 1.222 -1.133
H -1.601 1.811 -1.220
H -2.842 0.042 0.911
H -1.910 2.793 1.078
H -2.759 1.971 2.187
H -0.177 1.237 1.524
H -0.811 -0.362 1.914
H 0.277 0.667 -0.730
H 1.089 -2.008 0.434
H 3.257 -1.457 -0.636
H 2.623 0.113 -1.144
H 3.923 -1.800 1.715
H 4.495 -0.720 3.888
H 3.837 1.673 4.239
H 2.645 2.849 2.409
H 0.439 -2.630 -1.929
H 0.741 -0.941 -2.429
H -2.077 -3.055 -1.082

Rotational constants (GHz): 0.597, 0.190, 0.167

**CC(=O)N1C[C@](O)(C(C)C)[C@H]1C#N, C9H14N2O2**

27
CC(=O)N1C[C@](O)(C(C)C)[C@H]1C#N
C -0.916 -3.411 -0.077
C -0.035 -2.493 -0.882
O 0.163 -2.618 -2.075
N 0.553 -1.482 -0.174
C 0.101 -0.784 1.037
C 0.526 0.560 0.380
O 1.424 1.353 1.092
C -0.648 1.427 -0.051
C -1.374 1.993 1.164
C -0.194 2.548 -0.978
C 1.105 -0.295 -0.813
C 2.567 -0.286 -0.865
N 3.719 -0.212 -0.787
H -1.904 -2.961 0.032
H -1.020 -4.348 -0.613
H -0.511 -3.589 0.917
H -0.962 -0.888 1.249
H 0.686 -1.039 1.921
H 2.281 0.917 1.143
H -1.332 0.768 -0.598
H -2.245 2.564 0.848
H -0.714 2.655 1.722
H -1.715 1.207 1.839
H 0.326 2.168 -1.858
H 0.481 3.220 -0.452
H -1.053 3.122 -1.322
H 0.689 -0.094 -1.799

Rotational constants (GHz): 1.030, 0.643, 0.500

**CC(=O)N1C[C@H](O)CC[C@@H]1C(N)=O, C8H14N2O3**

27
CC(=O)N1C[C@H](O)CC[C@@H]1C(N)=O
C 2.596 -0.046 1.637
C 1.206 -0.620 1.527
O 0.760 -1.350 2.409
N 0.472 -0.311 0.421
C 0.769 0.820 -0.448
C 0.516 0.468 -1.908
O 0.832 1.580 -2.727
C -0.912 -0.003 -2.089
C -1.209 -1.170 -1.152
C -0.875 -0.870 0.302
C -1.900 0.063 0.963
N -1.714 0.203 2.295
O -2.782 0.628 0.340
H 3.087 -0.546 2.463
H 2.551 1.023 1.848
H 3.172 -0.188 0.725
H 0.131 1.671 -0.178
H 1.802 1.124 -0.324
H 1.210 -0.323 -2.200
H 0.087 2.185 -2.705
H -1.591 0.822 -1.858
H -1.073 -0.297 -3.126
H -0.620 -2.038 -1.456
H -2.261 -1.441 -1.215
H -0.865 -1.795 0.877
H -1.023 -0.358 2.768
H -2.363 0.770 2.810

Rotational constants (GHz): 0.972, 0.754, 0.512